Electron affinities of radicals (calculated, gas phase, 298.15 K, ±0.02 eV)

radical,anion,electron affinity (eV)
[O]C(=O)CC1CCC(c2ccccc2)C1,O=C([O-])CC1CCC(c2ccccc2)C1,3.595
O=C(O)[CH]C1CCC(c2ccccc2)C1,O=C(O)[CH-]C1CCC(c2ccccc2)C1,1.861
O=C[CH]C=CBr,O=C[CH-]C=CBr,2.232
CCc1cccc(C(=O)[N]CF)c1,CCc1cccc(C(=O)[N-]CF)c1,3.268
[C]#CC=N,[C-]#CC=N,3.596
CSCC[C](Br)S(C)=O,CSCC[C-](Br)S(C)=O,2.077
[CH2]S(=O)C(Br)CCSC,[CH2-]S(=O)C(Br)CCSC,2.081
CC#CC([CH]C(N)=O)CO,CC#CC([CH-]C(N)=O)CO,2.054
CC#CC(CO)CC([NH])=O,CC#CC(CO)CC([NH-])=O,3.396
O=C[C]1CC(CO)CO1,O=C[C-]1CC(CO)CO1,1.434
[O]CC1COC(C=O)C1,O=CC1CC(C[O-])CO1,2.335
C=CC1=NC(C(F)(F)F)=C[N]1,C=Cc1nc(C(F)(F)F)c[n-]1,3.215
COC1CCCC(OC)[N]1,COC1CCCC(OC)[N-]1,1.429
[C]#CCC1CC1C=Cc1ccc([N+](=O)[O-])cc1,[C-]#CCC1CC1C=Cc1ccc([N+](=O)[O-])cc1,3.519